Tautomeric equilibria, computed (gas phase, 298.15 K, from a machine-learned potential, ±0.016 eV)

tautomer A: tautomer B; ΔH (A to B) (eV); ΔG (A to B) (eV); B at equilibrium (%)
C=C=CCNC(C)=O: C=C=CCN=C(C)O; 0.560; 0.580; <1
C=C=CCNC(C)=O: C=C=CCNC(=C)O; 1.066; 1.108; <1
C=C=CCOC(C)=O: C=C=CCOC(=C)O; 1.133; 1.153; <1
C=C=CC[N+](=O)[O-]: C=C=CC=[N+]([O-])O; 0.294; 0.306; <1
CC(=O)CC=C=CO: C=C(O)C=CC=CO; -0.473; -0.433; >99
CC(=O)CC=C=CO: CC(O)=CC=CC=O; -0.925; -0.903; >99
CC(=O)CC=C=CO: C=C(O)CC=C=CO; 0.506; 0.513; <1
CC(=O)CC=C=CO: C=C(O)CC=CC=O; -0.612; -0.596; >99
COCC=C=CCC=O: COCC=C=CC=CO; 0.069; 0.110; 1
CSCC=C=CC(C)=O: C=C(O)C=C=CCSC; 0.486; 0.519; <1